**Calculated proton affinities (gas phase, 298.15 K, ±0.4 kcal/mol)**

CC(=O)C(C)C#N

ion formed: atom; proton affinity (kcal/mol)
CC(=O)C(C)C#[NH+]: N; 189.6
CC(=[OH+])C(C)C#N: O; 186.2

Cc1cn[nH]c1N

Cc1c[nH+][nH]c1N: N; 226.5
Cc1cn[nH]c1[NH3+]: N; 200.1

CC#CCC(O)C#N

CC#CCC(O)C#[NH+]: N; 189.3
CC#CCC([OH2+])C#N: O; 178.1